Computed isomers (gas phase, 298.15 K, ±0.3 kcal/mol)

**C11H21F2O2PS**

isomer: ΔH relative to the lowest isomer listed (kcal/mol)
COC[P@](C)C(F)(F)[C@@]1(C)CCCO[C@H](S)C1: 2.6
COC[P@](C)C(F)(F)[C@]1(C)CCCO[C@@H](S)C1: 1.9
COC[P@](C)C(F)(F)[C@]1(C)CCCO[C@H](S)C1: 1.8
COC[P@](C)C(F)(F)[C@@]1(C)CCCO[C@@H](S)C1: 0.0

**C12H13NO3**

C=CO[C@H](/C=C\C(N)=O)Oc1ccccc1: 1.2
C=CO[C@H](/C=C/C(N)=O)Oc1ccccc1: 0.0

**C4H5NOS**

Nc1ccc(S)o1: 10.2
CC(=O)SCC#N: 0.0

**C2H5Cl2N**

ClCNCCl: 1.9
NCC(Cl)Cl: 0.0